Distorted molecules: computed positions (Å), displacements from the relaxed shape (Å), forces (eV/Å, ±0.009) and work on the way back, half of force times distance (eV); atoms in the order of the SMILES, hydrogens last

COc1ccc(/C=C/C=N\N(C)C)cc1:

atom x y z dx dy dz Fx Fy Fz work
C1 4.60 -3.53 1.62 0.00 0.00 0.00 0.01 0.00 -0.01 0.00
O2 3.46 -3.51 0.79 0.00 0.00 0.00 0.00 0.01 0.00 0.00
C3 2.76 -2.34 0.74 0.00 0.00 0.00 0.03 0.01 0.02 0.00
C4 3.09 -1.19 1.44 0.00 0.00 0.00 0.03 -0.03 0.01 0.00
C5 2.30 -0.05 1.30 0.00 0.00 0.00 0.02 -0.05 0.01 0.00
C6 1.18 -0.04 0.47 0.00 0.00 0.00 0.11 0.13 0.12 0.00
C7 0.39 1.19 0.37 0.00 0.00 0.00 -2.30 -1.10 -1.99 0.00
C8 -0.79 1.27 -0.42 -0.05 -0.09 -0.07 5.21 7.56 6.28 0.69
C9 -1.41 2.65 -0.38 0.00 0.00 0.00 -0.37 -1.87 -0.86 0.00
N10 -2.54 2.94 -0.91 0.00 0.00 0.00 -0.02 0.30 0.15 0.00
N11 -3.22 1.82 -1.48 0.00 0.00 0.00 0.01 0.02 -0.04 0.00
C12 -4.20 2.36 -2.42 0.00 0.00 0.00 -0.01 -0.02 0.03 0.00
C13 -3.91 1.10 -0.42 0.00 0.00 0.00 -0.01 0.01 -0.01 0.00
C14 0.86 -1.21 -0.23 0.00 0.00 0.00 0.03 -0.01 0.01 0.00
C15 1.64 -2.35 -0.10 0.00 0.00 0.00 -0.04 0.00 -0.03 0.00
H16 5.34 -2.80 1.29 0.00 0.00 0.00 -0.01 -0.01 0.01 0.00
H17 5.02 -4.53 1.53 0.00 0.00 0.00 0.00 -0.01 0.00 0.00
H18 4.34 -3.34 2.66 0.00 0.00 0.00 0.00 0.00 0.00 0.00
H19 3.95 -1.16 2.09 0.00 0.00 0.00 0.00 0.00 0.00 0.00
H20 2.56 0.84 1.85 0.00 0.00 0.00 0.01 0.02 0.01 0.00
H21 0.76 2.03 0.94 0.00 0.00 0.00 -0.31 0.08 -0.19 0.00
H22 -1.17 0.57 -0.94 0.00 0.00 0.00 -2.58 -4.79 -3.56 0.00
H23 -0.89 3.49 0.09 0.00 0.00 0.00 0.17 -0.27 0.04 0.00
H24 -4.73 1.53 -2.88 0.00 0.00 0.00 0.00 0.01 0.00 0.00
H25 -3.68 2.92 -3.19 0.00 0.00 0.00 0.01 0.01 -0.01 0.00
H26 -4.91 3.02 -1.92 0.00 0.00 0.00 0.01 0.00 0.00 0.00
H27 -3.19 0.67 0.28 0.00 0.00 0.00 -0.01 0.00 0.01 0.00
H28 -4.48 0.29 -0.87 0.00 0.00 0.00 0.00 0.00 0.00 0.00
H29 -4.59 1.75 0.14 0.00 0.00 0.00 0.00 0.00 0.00 0.00
H30 0.00 -1.24 -0.88 0.00 0.00 0.00 0.01 -0.02 0.00 0.00
H31 1.40 -3.25 -0.64 0.00 0.00 0.00 0.01 0.01 0.01 0.00

Sum of the work: 0.69 eV. Energy above the relaxed shape: 0.67 eV

C/C(=C\C(=O)O)[N+](=O)[O-]:

atom x y z dx dy dz Fx Fy Fz work
C1 1.56 0.11 0.37 -0.07 0.01 0.01 4.87 1.73 0.49 0.16
C2 0.31 0.69 -0.07 0.01 0.10 0.01 -5.37 -4.29 -2.00 0.25
C3 -0.95 -0.08 -0.30 -0.08 -0.03 -0.11 5.35 2.70 2.68 0.40
C4 -1.03 -1.60 0.26 0.03 -0.12 0.13 -21.85 21.93 -9.84 2.28
O5 -0.30 -2.27 0.45 -0.07 0.00 -0.06 20.66 -19.23 6.79 0.93
O6 -2.38 -1.85 -0.14 -0.04 -0.03 -0.06 1.12 -0.69 1.46 0.06
N7 0.33 2.07 -0.52 0.06 0.03 -0.06 -3.79 -2.04 0.30 0.15
O8 -0.68 2.60 -0.94 0.09 0.08 -0.07 -0.83 -0.05 -0.59 0.02
O9 1.33 2.62 -0.32 0.01 -0.03 0.00 5.10 3.03 0.56 0.02
H10 2.53 0.19 -0.35 0.17 -0.08 0.08 -2.59 0.39 1.17 0.19
H11 1.95 0.66 1.31 -0.02 -0.01 0.08 -0.65 -0.81 -1.29 0.04
H12 1.58 -0.92 0.57 0.02 0.03 -0.03 -0.80 -1.10 0.39 0.03
H13 -1.74 0.58 -0.64 -0.01 0.08 -0.11 -0.33 -0.85 0.03 0.03
H14 -2.42 -2.78 0.06 0.00 -0.02 -0.08 -0.89 -0.71 -0.17 -0.01

Sum of the work: 4.55 eV. Energy above the relaxed shape: 4.24 eV